# Conformers of CC1(C)C[C@@H]2C[C@@H]([C@@H](N)C=O)[C@@]21C(=O)Nc1nncnc1[N+](=O)[O-] (computed, isolated molecules, atoms numbered as in the SMILES, hydrogens last, ±0.004 eV)

conformer	shape	energy above the lowest (eV)
1	C6-C7-C8-N9 179°; C7-C8-N9-H38 74°; C7-C8-C10-O11 -112°; C7-C12-C13-O14 115°; C12-C13-N15-C16 170°; hydrogen bond N15-H···N9 1.89 Å	0.000
2	C6-C7-C8-N9 180°; C7-C8-N9-H38 64°; C7-C8-C10-O11 106°; C7-C12-C13-O14 117°; C12-C13-N15-C16 171°; hydrogen bond N15-H···N9 1.90 Å	0.078
3	C6-C7-C8-N9 -180°; C7-C8-N9-H38 65°; C7-C8-C10-O11 -10°; C7-C12-C13-O14 125°; C12-C13-N15-C16 -177°; hydrogen bond N15-H···N9 2.00 Å	0.139
4	C6-C7-C8-N9 56°; C7-C8-N9-H38 60°; C7-C8-C10-O11 -5°; C7-C12-C13-O14 115°; C12-C13-N15-C16 -162°; hydrogen bond N9-H···O23 2.15 Å; hydrogen bond N15-H···O11 2.13 Å	0.170
5	C6-C7-C8-N9 70°; C7-C8-N9-H38 162°; C7-C8-C10-O11 -140°; C7-C12-C13-O14 107°; C12-C13-N15-C16 9°; hydrogen bond N15-H···O23 1.94 Å	0.323